# Calculated deprotonation enthalpies (isolated molecules, 298.15 K, machine-learned potential, ±1.9 kJ/mol)

## CNC(=O)C(N)P(C)C

| ion formed | atom | deprotonation enthalpy (kJ/mol) |
| --- | --- | --- |
| C[N-]C(=O)C(N)P(C)C | N | 1484 |
| CNC(=O)[C-](N)P(C)C | C | 1525 |
| CNC(=O)C([NH-])P(C)C | N | 1564 |

## C#CCCO[SiH2]C#N

| ion formed | atom | deprotonation enthalpy (kJ/mol) |
| --- | --- | --- |
| [C-]#CCCO[SiH2]C#N | C | 1553 |

## CNC(=O)C(N)Cl

| ion formed | atom | deprotonation enthalpy (kJ/mol) |
| --- | --- | --- |
| C[N-]C(=O)C(N)Cl | N | 1464 |
| CNC(=O)[C-](N)Cl | C | 1554 |